**Bonds broken and formed (computed, gas phase, 298.15 K, bond dissociation enthalpies in kJ/mol, machine-learned potential, ±1.8 kJ/mol)**

c1cnnnc1 + hydrogen bromide, Br → Brc1ccnnn1 + hydrogen, [H][H]
Broken: C-H in c1cnnnc1 448.8, Br-H in hydrogen bromide, Br 364.7
Formed: C-Br in Brc1ccnnn1 316.6, H-H in hydrogen, [H][H] 435.4
ΔH = 813.5 - 752.0 = 61.5 kJ/mol